Computed geometry (gas phase, Å, at the energy minimum)

15
C6H7NO
O -1.789 0.782 0.441
C 2.232 0.851 -0.531
C 1.391 -0.004 0.307
H 1.959 -0.892 0.583
C -0.773 -1.250 0.483
H -0.571 -2.265 0.779
H -2.534 -0.707 1.660
C -1.763 -0.484 0.942
H -0.344 1.753 -0.662
C 0.093 -0.402 -0.415
C -0.845 0.788 -0.652
H 0.345 -0.886 -1.357
H -1.409 0.658 -1.576
H 1.148 0.531 1.225
N 2.859 1.528 -1.227
SMILES: N#CC[C@H]1C=COC1

13
C4H7NO
C 0.072 -0.199 -1.643
H 0.663 2.043 -0.018
H -1.450 -0.905 0.983
H -0.017 -0.509 -2.671
C -0.133 1.300 0.008
H -1.005 1.702 0.515
C 0.630 -0.822 -0.604
C 0.350 -0.013 0.640
H 1.240 0.164 1.242
O -0.494 1.006 -1.359
H 1.099 -1.791 -0.629
N -0.664 -0.580 1.534
H -0.291 -1.396 2.002
SMILES: N[C@H]1C=COC1

23
C10H11NO
C -1.694 1.430 -1.416
C 2.153 0.157 1.181
C 1.307 -1.548 -0.281
H 0.854 1.822 1.521
C 0.974 0.875 1.009
N 3.485 -1.828 0.754
H -0.639 -1.207 -1.097
C -0.050 0.403 0.195
H -3.288 1.053 1.013
H -3.237 0.548 -2.688
H 1.428 -2.500 -0.782
H -2.368 -0.471 1.089
O -3.265 -0.057 -0.715
C -2.745 0.680 -1.738
C -2.597 0.400 0.481
C 2.332 -1.066 0.537
C 0.139 -0.820 -0.451
C -1.338 1.174 0.031
H 4.287 -1.287 1.031
H 2.934 0.544 1.822
H -1.128 2.047 -2.093
H 3.713 -2.451 -0.003
H -1.256 2.102 0.599
SMILES: Nc1ccc([C@H]2C=COC2)cc1

14
C5H6O3
C 0.150 0.543 -0.189
C 0.310 0.528 1.337
H -1.768 -0.119 -1.284
H -2.570 -0.949 1.111
O -0.794 -0.238 1.869
H 0.244 1.531 1.753
O 1.012 -0.248 -2.235
H 1.672 -0.838 -2.620
C -1.242 -0.026 -0.351
O 2.006 -1.006 -0.376
C 1.166 -0.323 -0.898
C -1.653 -0.451 0.841
H 1.234 0.049 1.645
H 0.233 1.548 -0.604
SMILES: O=C(O)[C@H]1C=COC1